## Calculated enthalpies of isomers of C12H14O4 (isolated molecules, 298.15 K, ±0.011 eV)

| isomer | ΔH relative to the lowest isomer listed (eV) |
| --- | --- |
| COc1ccc([C@@H](O)C(=O)C[C@@H]2CO2)cc1 | 0.028 |
| COc1ccc([C@@H](O)C(=O)C[C@H]2CO2)cc1 | 0.000 |